Calculated electron affinities of radicals (isolated molecules, 298.15 K, ±1.8 kJ/mol):

radical: anion | electron affinity (kJ/mol)
N=C([O])CCF: N=C([O-])CCF | 301.1